Calculated bonds broken and formed (isolated molecules, 298.15 K, bond dissociation enthalpies in kcal/mol, machine-learned potential, ±0.6 kcal/mol)

O=C(OCCO)C(O)O + F (hydrogen fluoride) -> O=C(OCF)C(O)O + CO (methanol): ΔH 13.6 kcal/mol
  broken: C-C in O=C(OCCO)C(O)O 88.0, F-H in F (hydrogen fluoride) 136.3
  formed: C-F in O=C(OCF)C(O)O 114.7, C-H in CO (methanol) 96.0

O=C(OCCc1ccccc1)C(O)Cl + CCl (chloromethane) -> CCCOC(=O)C(O)Cl + Clc1ccccc1 (chlorobenzene): ΔH -0.4 kcal/mol
  broken: C-C in O=C(OCCc1ccccc1)C(O)Cl 104.2, C-Cl in CCl (chloromethane) 83.6
  formed: C-C in CCCOC(=O)C(O)Cl 91.3, C-Cl in Clc1ccccc1 (chlorobenzene) 96.9